Tautomers (calculated, isolated molecules, 298.15 K, ±0.3 kcal/mol):

tautomer A: tautomer B; ΔH (A to B) (kcal/mol); ΔG (A to B) (kcal/mol)
C[Si](C)(C)CC(=O)Cl: C[Si](C)(C)C=C(O)Cl; 19.5; 19.1
N#CCC(=O)Cl: N#CC=C(O)Cl; 11.4; 12.0
N#CCCC(=O)Cl: N#CCC=C(O)Cl; 18.7; 18.5